# Reaction energies, calculated (gas phase, 298.15 K, ±0.4 to 0.9 kcal/mol)

{"reaction": "CC(C)CC(=O)CS(C)(=O)=O + C ⇌ CC(=O)CC(C)C + CS(C)(=O)=O", "reaction_enthalpy_kcal_per_mol": 2.0, "gibbs_energy_of_reaction_kcal_per_mol": -0.6}
{"reaction": "CC(C)CC(=O)CS(C)(=O)=O + O ⇌ CC(C)CC(O)(O)CS(C)(=O)=O", "reaction_enthalpy_kcal_per_mol": -6.6, "gibbs_energy_of_reaction_kcal_per_mol": 5.9}
{"reaction": "CC(C)CC(=O)CS(C)(=O)=O + ClCl ⇌ CC(C)CC(=O)C(Cl)S(C)(=O)=O + Cl", "reaction_enthalpy_kcal_per_mol": -23.0, "gibbs_energy_of_reaction_kcal_per_mol": -22.4}
{"reaction": "CC(C)CC(=O)CS(C)(=O)=O + [H][H] ⇌ CC(C)CC(O)CS(C)(=O)=O", "reaction_enthalpy_kcal_per_mol": -16.1, "gibbs_energy_of_reaction_kcal_per_mol": -6.9}
{"reaction": "CC(C)CC(=O)CS(C)(=O)=O + CN ⇌ CN=C(CC(C)C)CS(C)(=O)=O + O", "reaction_enthalpy_kcal_per_mol": -1.4, "gibbs_energy_of_reaction_kcal_per_mol": -0.3}
{"reaction": "CC(C)CC(=O)CS(C)(=O)=O + C#N ⇌ CC(C)CC(O)(C#N)CS(C)(=O)=O", "reaction_enthalpy_kcal_per_mol": -9.5, "gibbs_energy_of_reaction_kcal_per_mol": 2.7}
{"reaction": "CC(C)CC(=O)CS(C)(=O)=O + NO ⇌ CC(C)CC(CS(C)(=O)=O)=NO + O", "reaction_enthalpy_kcal_per_mol": -11.6, "gibbs_energy_of_reaction_kcal_per_mol": -9.8}
{"reaction": "CC(C)CC(=O)CS(C)(=O)=O + CO ⇌ COC(O)(CC(C)C)CS(C)(=O)=O", "reaction_enthalpy_kcal_per_mol": -10.0, "gibbs_energy_of_reaction_kcal_per_mol": 4.1}
{"reaction": "FC(F)(F)c1cc(C2CC2)n[nH]1 + ClCl ⇌ FC(F)(F)c1[nH]nc(C2CC2)c1Cl + Cl", "reaction_enthalpy_kcal_per_mol": -25.2, "gibbs_energy_of_reaction_kcal_per_mol": -24.6}
{"reaction": "FC(F)(F)c1cc(C2CC2)n[nH]1 + O[N+](=O)[O-] ⇌ O=[N+]([O-])c1c(C2CC2)n[nH]c1C(F)(F)F + O", "reaction_enthalpy_kcal_per_mol": -23.9, "gibbs_energy_of_reaction_kcal_per_mol": -21.9}
{"reaction": "FC(F)(F)c1cc(C2CC2)n[nH]1 + C ⇌ Cc1cc(C2CC2)n[nH]1 + FC(F)F", "reaction_enthalpy_kcal_per_mol": 2.0, "gibbs_energy_of_reaction_kcal_per_mol": -0.3}
{"reaction": "FC(F)(F)c1cc(C2CC2)n[nH]1 + ClCl ⇌ FC(F)(F)c1cc(C2(Cl)CC2)n[nH]1 + Cl", "reaction_enthalpy_kcal_per_mol": -28.2, "gibbs_energy_of_reaction_kcal_per_mol": -27.3}
{"reaction": "FC(F)(F)c1cc(C2CC2)n[nH]1 + [H][H] ⇌ CC(C)c1cc(C(F)(F)F)[nH]n1", "reaction_enthalpy_kcal_per_mol": -36.9, "gibbs_energy_of_reaction_kcal_per_mol": -29.0}
{"reaction": "FC(F)(F)c1cc(C2CC2)n[nH]1 + ClCl ⇌ FC(F)(F)c1cc(C2CC2Cl)n[nH]1 + Cl", "reaction_enthalpy_kcal_per_mol": -28.2, "gibbs_energy_of_reaction_kcal_per_mol": -27.6}
{"reaction": "FC(F)(F)c1cc(C2CC2)n[nH]1 + [H][H] ⇌ CCCc1cc(C(F)(F)F)[nH]n1", "reaction_enthalpy_kcal_per_mol": -35.6, "gibbs_energy_of_reaction_kcal_per_mol": -28.1}
{"reaction": "OCCSSCc1ccccc1 ⇌ C=CSSCc1ccccc1 + O", "reaction_enthalpy_kcal_per_mol": 11.0, "gibbs_energy_of_reaction_kcal_per_mol": -0.7}
{"reaction": "OCCSSCc1ccccc1 + C ⇌ CCO + CSSCc1ccccc1", "reaction_enthalpy_kcal_per_mol": 5.4, "gibbs_energy_of_reaction_kcal_per_mol": 2.6}
{"reaction": "OCCSSCc1ccccc1 ⇌ O=CCSSCc1ccccc1 + [H][H]", "reaction_enthalpy_kcal_per_mol": 19.2, "gibbs_energy_of_reaction_kcal_per_mol": 10.1}
{"reaction": "OCCSSCc1ccccc1 + ClCl ⇌ OC(Cl)CSSCc1ccccc1 + Cl", "reaction_enthalpy_kcal_per_mol": -32.9, "gibbs_energy_of_reaction_kcal_per_mol": -31.9}
{"reaction": "OCCSSCc1ccccc1 + [H][H] ⇌ OCCS + SCc1ccccc1", "reaction_enthalpy_kcal_per_mol": -1.9, "gibbs_energy_of_reaction_kcal_per_mol": -6.6}
{"reaction": "OCCSSCc1ccccc1 + ClCl ⇌ OCCSSCc1cccc(Cl)c1 + Cl", "reaction_enthalpy_kcal_per_mol": -29.2, "gibbs_energy_of_reaction_kcal_per_mol": -28.5}
{"reaction": "OCCSSCc1ccccc1 + ClCl ⇌ OCC(Cl)SSCc1ccccc1 + Cl", "reaction_enthalpy_kcal_per_mol": -27.7, "gibbs_energy_of_reaction_kcal_per_mol": -26.8}
{"reaction": "OCCSSCc1ccccc1 + O[N+](=O)[O-] ⇌ O=[N+]([O-])c1ccc(CSSCCO)cc1 + O", "reaction_enthalpy_kcal_per_mol": -28.9, "gibbs_energy_of_reaction_kcal_per_mol": -27.0}
{"reaction": "CCC(Cl)CF + C ⇌ CCC + FCCCl", "reaction_enthalpy_kcal_per_mol": 6.6, "gibbs_energy_of_reaction_kcal_per_mol": 4.8}
{"reaction": "CCC(Cl)CF + O ⇌ CCC(O)CF + Cl", "reaction_enthalpy_kcal_per_mol": 4.0, "gibbs_energy_of_reaction_kcal_per_mol": 4.5}
{"reaction": "CCC(Cl)CF ⇌ CCC=CF + Cl", "reaction_enthalpy_kcal_per_mol": 15.5, "gibbs_energy_of_reaction_kcal_per_mol": 4.5}
{"reaction": "CCC(Cl)CF + ClCl ⇌ FCC(Cl)CCCl + Cl", "reaction_enthalpy_kcal_per_mol": -27.4, "gibbs_energy_of_reaction_kcal_per_mol": -27.2}
{"reaction": "CCC(Cl)CF + ClCl ⇌ CCC(Cl)(Cl)CF + Cl", "reaction_enthalpy_kcal_per_mol": -27.2, "gibbs_energy_of_reaction_kcal_per_mol": -26.3}
{"reaction": "CCC(Cl)CF ⇌ CC=CCF + Cl", "reaction_enthalpy_kcal_per_mol": 15.4, "gibbs_energy_of_reaction_kcal_per_mol": 4.5}
{"reaction": "CCC(Cl)CF + C ⇌ CCCCl + CCF", "reaction_enthalpy_kcal_per_mol": 4.1, "gibbs_energy_of_reaction_kcal_per_mol": 2.0}
{"reaction": "OCC1CCC(c2ccccc2)C1 + C ⇌ CC1CCC(c2ccccc2)C1 + CO", "reaction_enthalpy_kcal_per_mol": 5.9, "gibbs_energy_of_reaction_kcal_per_mol": 3.4}
{"reaction": "OCC1CCC(c2ccccc2)C1 + ClCl ⇌ OCC1CC(c2ccccc2)CC1Cl + Cl", "reaction_enthalpy_kcal_per_mol": -32.0, "gibbs_energy_of_reaction_kcal_per_mol": -31.3}
{"reaction": "OCC1CCC(c2ccccc2)C1 + ClCl ⇌ OCC1CCC(c2ccccc2Cl)C1 + Cl", "reaction_enthalpy_kcal_per_mol": -29.7, "gibbs_energy_of_reaction_kcal_per_mol": -28.7}
{"reaction": "OCC1CCC(c2ccccc2)C1 + O[N+](=O)[O-] ⇌ O=[N+]([O-])c1cccc(C2CCC(CO)C2)c1 + O", "reaction_enthalpy_kcal_per_mol": -31.6, "gibbs_energy_of_reaction_kcal_per_mol": -29.8}
{"reaction": "OCC1CCC(c2ccccc2)C1 + ClCl ⇌ OC(Cl)C1CCC(c2ccccc2)C1 + Cl", "reaction_enthalpy_kcal_per_mol": -35.4, "gibbs_energy_of_reaction_kcal_per_mol": -34.4}
{"reaction": "OCC1CCC(c2ccccc2)C1 + ClCl ⇌ OCC1CCC(c2cccc(Cl)c2)C1 + Cl", "reaction_enthalpy_kcal_per_mol": -29.2, "gibbs_energy_of_reaction_kcal_per_mol": -28.7}
{"reaction": "OCC1CCC(c2ccccc2)C1 ⇌ C=C1CCC(c2ccccc2)C1 + O", "reaction_enthalpy_kcal_per_mol": 6.4, "gibbs_energy_of_reaction_kcal_per_mol": -5.1}
{"reaction": "OCC1CCC(c2ccccc2)C1 + O[N+](=O)[O-] ⇌ O=[N+]([O-])c1ccccc1C1CCC(CO)C1 + O", "reaction_enthalpy_kcal_per_mol": -28.8, "gibbs_energy_of_reaction_kcal_per_mol": -26.5}
{"reaction": "CC(C)(C)C#CC1CCCCS1 + [H][H] ⇌ CC(C)(C)C=CC1CCCCS1", "reaction_enthalpy_kcal_per_mol": -40.4, "gibbs_energy_of_reaction_kcal_per_mol": -31.0}
{"reaction": "CC(C)(C)C#CC1CCCCS1 + OO ⇌ CC(C)(C)C#CC1CCCCS1=O + O", "reaction_enthalpy_kcal_per_mol": -52.8, "gibbs_energy_of_reaction_kcal_per_mol": -51.2}
{"reaction": "CC(C)(C)C#CC1CCCCS1 + ClCl ⇌ CC(C)(C)C#CC1(Cl)CCCCS1 + Cl", "reaction_enthalpy_kcal_per_mol": -28.8, "gibbs_energy_of_reaction_kcal_per_mol": -27.8}
{"reaction": "CC(C)(C)C#CC1CCCCS1 + ClCl ⇌ CC(C)(C)C#CC1CC(Cl)CCS1 + Cl", "reaction_enthalpy_kcal_per_mol": -31.6, "gibbs_energy_of_reaction_kcal_per_mol": -30.8}
{"reaction": "CC(C)(C)C#CC1CCCCS1 + C ⇌ C#CC(C)(C)C + CC1CCCCS1", "reaction_enthalpy_kcal_per_mol": 4.3, "gibbs_energy_of_reaction_kcal_per_mol": 3.2}
{"reaction": "CC(C)(C)C#CC1CCCCS1 + C ⇌ C#CC1CCCCS1 + CC(C)(C)C", "reaction_enthalpy_kcal_per_mol": 5.4, "gibbs_energy_of_reaction_kcal_per_mol": 5.4}